**Computed conformers of CC(C)c1cnc(C(C)C)cn1 (gas phase, atoms numbered as in the SMILES, hydrogens last, from a machine-learned potential, ±0.1 kcal/mol)**

conformer,shape,relative energy (kcal/mol)
1,C1-C2-C4-C5 118°; N6-C7-C8-C9 62°,0.00
2,C1-C2-C4-C5 -62°; N6-C7-C8-C9 61°,1.02
3,C1-C2-C4-C5 -35°; N6-C7-C8-C9 -102°,2.07